# Geometry (calculated, isolated molecules, Å, at the energy minimum)

22
C8H13Br
H -2.2636 -1.6890 -1.2407
H -0.5778 -0.4238 1.7078
C 2.4633 0.3781 0.2193
H 0.1378 1.7984 -0.2596
C -0.9229 0.0747 -0.9939
C 0.1207 0.2800 1.2632
H 2.1430 0.6725 -0.7815
Br 0.4719 1.5740 2.7146
C -2.2213 -0.6732 -0.8799
H 3.3769 -0.2042 0.1257
H -2.5826 1.3627 -1.6959
H -0.1053 -0.4644 -1.4542
H 2.4482 -2.2448 0.9407
H -1.4276 1.5294 0.4823
C -2.0714 0.4316 -1.8910
C 1.5419 -1.7137 1.1973
H 0.7588 -2.2703 1.6938
H 2.6859 1.2912 0.7716
H -2.0075 0.1571 -2.9324
H -2.8320 -0.4727 -0.0110
C 1.3990 -0.4169 0.9136
C -0.5354 1.0233 0.1100

Structure: C=C(C)[C@@H](Br)CC1CC1

29
C14H12ClNO
H -0.5651 2.9226 4.5190
C -1.6876 -2.7583 -2.0590
H 2.0835 -1.9421 -2.1569
C -1.1046 1.5980 2.8736
C -1.4343 2.4255 4.0931
H -2.1659 3.1817 3.8107
H 1.9591 3.1450 0.9078
C 1.7028 0.6659 -1.3892
C -1.2064 -1.6105 -1.4438
N 0.0216 2.0075 2.2079
C -0.7989 -3.5986 -2.7153
H -1.9007 -0.9476 -0.9461
H -1.8873 1.7770 4.8361
H 2.9722 2.3846 -1.2047
H 2.1320 0.3527 -2.3303
C 2.1684 1.8143 -0.7612
C 0.5573 -3.3077 -2.7621
H -2.7400 -2.9989 -2.0371
O -1.8044 0.6713 2.5168
C 1.5974 2.2455 0.4253
H 1.2351 -3.9790 -3.2680
H 0.4969 2.8040 2.5927
H -0.7089 -0.1979 0.8398
C 1.0239 -2.1563 -2.1423
C 0.5484 1.5229 0.9979
C 0.6585 -0.0643 -0.8211
C 0.0834 0.3655 0.3778
Cl -1.3894 -5.0329 -3.4847
C 0.1532 -1.2901 -1.4767

Structure: CC(=O)Nc1cccc(-c2ccc(Cl)cc2)c1